Conformers of O=C(/C=C/C1CC1)Cc1ccc(Cl)cc1 (calculated, isolated molecules, atoms numbered as in the SMILES, hydrogens last, machine-learned potential, ±0.1 kcal/mol)

conformer,shape,ΔE (kcal/mol)
1,O1-C2-C3-C4 -1°; C3-C4-C5-C6 -148°; O1-C2-C8-C9 103°; C2-C8-C9-C10 -63°,0.00
2,O1-C2-C3-C4 1°; C3-C4-C5-C6 40°; O1-C2-C8-C9 114°; C2-C8-C9-C10 119°,1.52
3,O1-C2-C3-C4 -177°; C3-C4-C5-C6 7°; O1-C2-C8-C9 98°; C2-C8-C9-C10 -52°,1.57
4,O1-C2-C3-C4 -1°; C3-C4-C5-C6 -66°; O1-C2-C8-C9 -114°; C2-C8-C9-C10 66°,1.61
5,O1-C2-C3-C4 4°; C3-C4-C5-C6 76°; O1-C2-C8-C9 117°; C2-C8-C9-C10 112°,1.64